Computed proton affinities (gas phase, 298.15 K, from a machine-learned potential, ±3 kJ/mol):

CC(=O)NC(NC(=O)c1ccccc1)C(C)=O:

ion formed,atom,proton affinity (kJ/mol)
CC(=O)NC(NC(=[OH+])c1ccccc1)C(C)=O,O,944
CC(=O)C(NC(=O)c1ccccc1)NC(C)=[OH+],O,942

CC(=O)NC(NC(=O)c1ccccc1)C(F)(F)F:

ion formed,atom,proton affinity (kJ/mol)
CC(=O)NC(NC(=[OH+])c1ccccc1)C(F)(F)F,O,898
CC(=[OH+])NC(NC(=O)c1ccccc1)C(F)(F)F,O,886

CC(=O)NC(NC(=O)c1ccccc1)C(N)=O:

ion formed,atom,proton affinity (kJ/mol)
CC(=O)NC(NC(=[OH+])c1ccccc1)C(N)=O,O,944
CC(=[OH+])NC(NC(=O)c1ccccc1)C(N)=O,O,940
CC(=O)NC(NC(=O)c1ccccc1)C(N)=[OH+],O,915

CC(=O)NC(NC(=O)c1ccccc1)C1CC1:

ion formed,atom,proton affinity (kJ/mol)
CC(=O)NC(NC(=[OH+])c1ccccc1)C1CC1,O,964
CC(=[OH+])NC(NC(=O)c1ccccc1)C1CC1,O,960

CC(=O)NC(NC(=O)c1ccccc1)OC(C)=O:

ion formed,atom,proton affinity (kJ/mol)
CC(=O)NC(NC(=[OH+])c1ccccc1)OC(C)=O,O,938
CC(=O)OC(NC(=O)c1ccccc1)NC(C)=[OH+],O,932

CC(=O)NC(NC(C)=O)NC(=O)c1ccccc1:

ion formed,atom,proton affinity (kJ/mol)
CC(=O)NC(NC(C)=O)NC(=[OH+])c1ccccc1,O,941
CC(=O)NC(NC(=O)c1ccccc1)NC(C)=[OH+],O,915

CC(=O)OC(Br)NC(=O)c1ccccc1:

ion formed,atom,proton affinity (kJ/mol)
CC(=O)OC(Br)NC(=[OH+])c1ccccc1,O,904

CC(=O)OC(Cl)NC(=O)c1ccccc1:

ion formed,atom,proton affinity (kJ/mol)
CC(=O)OC(Cl)NC(=[OH+])c1ccccc1,O,884

CC(=O)OC(NC(=O)c1ccccc1)C(C)(C)C:

ion formed,atom,proton affinity (kJ/mol)
CC(=O)OC(NC(=[OH+])c1ccccc1)C(C)(C)C,O,954

CC(=O)OC(NC(=O)c1ccccc1)C(C)C:

ion formed,atom,proton affinity (kJ/mol)
CC(=O)OC(NC(=[OH+])c1ccccc1)C(C)C,O,948
CC(=[OH+])OC(NC(=O)c1ccccc1)C(C)C,O,877

CC(=O)OC(NC(=O)c1ccccc1)C(F)(F)F:

ion formed,atom,proton affinity (kJ/mol)
CC(=O)OC(NC(=[OH+])c1ccccc1)C(F)(F)F,O,883

CC(=O)OC(NC(=O)c1ccccc1)C1CC1:

ion formed,atom,proton affinity (kJ/mol)
CC(=O)OC(NC(=[OH+])c1ccccc1)C1CC1,O,945